Enthalpies of homolysis (calculated, isolated molecules, 298.15 K, from a machine-learned potential, ±0.02 eV):

CS(=O)(=O)CNC(=O)OCCO:

| bond | radicals formed | enthalpy of homolysis (eV) |
| --- | --- | --- |
| N-H | CS(=O)(=O)C[N]C(=O)OCCO + hydrogen atom ([H]) | 4.844 |
| O-H | CS(=O)(=O)CNC(=O)OCC[O] + hydrogen atom ([H]) | 4.665 |
| C-H | [CH2]S(=O)(=O)CNC(=O)OCCO + hydrogen atom ([H]) | 4.550 |
| C-N | CS(=O)(=O)C[NH] + O=[C]OCCO | 4.521 |
| C-O | CS(=O)(=O)CN[C]=O + [O]CCO | 4.429 |
| C-H | CS(=O)(=O)CNC(=O)O[CH]CO + hydrogen atom ([H]) | 4.377 |
| C-N | [CH2]S(C)(=O)=O + [NH]C(=O)OCCO | 4.376 |
| C-O | [CH2]COC(=O)NCS(C)(=O)=O + hydroxyl radical ([OH]) | 4.197 |
| C-H | CS(=O)(=O)[CH]NC(=O)OCCO + hydrogen atom ([H]) | 4.117 |
| C-O | CS(=O)(=O)CNC([O])=O + [CH2]CO | 4.061 |
| C-H | CS(=O)(=O)CNC(=O)OC[CH]O + hydrogen atom ([H]) | 3.989 |
| C-C | [CH2]OC(=O)NCS(C)(=O)=O + [CH2]O | 3.856 |
| C-S | methyl radical ([CH3]) + O=C(NC[S](=O)=O)OCCO | 3.179 |
| C-S | C[S](=O)=O + [CH2]NC(=O)OCCO | 2.897 |

CS(=O)(=O)CNC(=O)OCCl:

| bond | radicals formed | enthalpy of homolysis (eV) |
| --- | --- | --- |
| N-H | CS(=O)(=O)C[N]C(=O)OCCl + hydrogen atom ([H]) | 4.854 |
| C-H | [CH2]S(=O)(=O)CNC(=O)OCCl + hydrogen atom ([H]) | 4.509 |
| C-N | CS(=O)(=O)C[NH] + O=[C]OCCl | 4.492 |
| C-N | [CH2]S(C)(=O)=O + [NH]C(=O)OCCl | 4.332 |
| C-H | CS(=O)(=O)CNC(=O)O[CH]Cl + hydrogen atom ([H]) | 4.293 |
| C-O | CS(=O)(=O)CN[C]=O + [O]CCl | 4.218 |
| C-H | CS(=O)(=O)[CH]NC(=O)OCCl + hydrogen atom ([H]) | 4.068 |
| C-O | CS(=O)(=O)CNC([O])=O + [CH2]Cl | 3.817 |
| C-Cl | [CH2]OC(=O)NCS(C)(=O)=O + chlorine atom ([Cl]) | 3.583 |
| C-S | methyl radical ([CH3]) + O=C(NC[S](=O)=O)OCCl | 3.132 |
| C-S | C[S](=O)=O + [CH2]NC(=O)OCCl | 2.903 |

CS(=O)(=O)CNC(=O)OCO:

| bond | radicals formed | enthalpy of homolysis (eV) |
| --- | --- | --- |
| N-H | CS(=O)(=O)C[N]C(=O)OCO + hydrogen atom ([H]) | 4.869 |
| O-H | CS(=O)(=O)CNC(=O)OC[O] + hydrogen atom ([H]) | 4.653 |
| C-H | [CH2]S(=O)(=O)CNC(=O)OCO + hydrogen atom ([H]) | 4.529 |
| C-N | CS(=O)(=O)C[NH] + O=[C]OCO | 4.517 |
| C-O | [CH2]OC(=O)NCS(C)(=O)=O + hydroxyl radical ([OH]) | 4.397 |
| C-O | CS(=O)(=O)CN[C]=O + [O]CO | 4.355 |
| C-N | [CH2]S(C)(=O)=O + [NH]C(=O)OCO | 4.342 |
| C-H | CS(=O)(=O)CNC(=O)O[CH]O + hydrogen atom ([H]) | 4.268 |
| C-O | CS(=O)(=O)CNC([O])=O + [CH2]O | 4.137 |
| C-H | CS(=O)(=O)[CH]NC(=O)OCO + hydrogen atom ([H]) | 4.075 |
| C-S | methyl radical ([CH3]) + O=C(NC[S](=O)=O)OCO | 3.131 |
| C-S | C[S](=O)=O + [CH2]NC(=O)OCO | 2.854 |

CS(=O)(=O)CNC(=O)OCS:

| bond | radicals formed | enthalpy of homolysis (eV) |
| --- | --- | --- |
| N-H | CS(=O)(=O)C[N]C(=O)OCS + hydrogen atom ([H]) | 4.841 |
| C-H | [CH2]S(=O)(=O)CNC(=O)OCS + hydrogen atom ([H]) | 4.522 |
| C-N | CS(=O)(=O)C[NH] + O=[C]OCS | 4.491 |
| C-O | CS(=O)(=O)CN[C]=O + [O]CS | 4.349 |
| C-N | [CH2]S(C)(=O)=O + [NH]C(=O)OCS | 4.323 |
| C-H | CS(=O)(=O)CNC(=O)O[CH]S + hydrogen atom ([H]) | 4.213 |
| C-H | CS(=O)(=O)[CH]NC(=O)OCS + hydrogen atom ([H]) | 4.060 |
| S-H | CS(=O)(=O)CNC(=O)OC[S] + hydrogen atom ([H]) | 3.783 |
| C-O | CS(=O)(=O)CNC([O])=O + [CH2]S | 3.692 |
| C-S | [CH2]OC(=O)NCS(C)(=O)=O + sulfanyl radical ([SH]) | 3.245 |
| C-S | methyl radical ([CH3]) + O=C(NC[S](=O)=O)OCS | 3.124 |
| C-S | C[S](=O)=O + [CH2]NC(=O)OCS | 2.852 |

CS(=O)(=O)CNC(=O)OCc1ccccc1:

| bond | radicals formed | enthalpy of homolysis (eV) |
| --- | --- | --- |
| C-H | CS(=O)(=O)CNC(=O)OCc1[c]cccc1 + hydrogen atom ([H]) | 4.926 |
| C-H | CS(=O)(=O)CNC(=O)OCc1cc[c]cc1 + hydrogen atom ([H]) | 4.899 |
| C-H | CS(=O)(=O)CNC(=O)OCc1c[c]ccc1 + hydrogen atom ([H]) | 4.896 |
| N-H | CS(=O)(=O)C[N]C(=O)OCc1ccccc1 + hydrogen atom ([H]) | 4.841 |
| C-H | [CH2]S(=O)(=O)CNC(=O)OCc1ccccc1 + hydrogen atom ([H]) | 4.541 |
| C-N | CS(=O)(=O)C[NH] + O=[C]OCc1ccccc1 | 4.506 |
| C-C | [CH2]OC(=O)NCS(C)(=O)=O + phenyl radical ([c]1ccccc1) | 4.490 |
| C-O | CS(=O)(=O)CN[C]=O + [O]Cc1ccccc1 | 4.438 |
| C-N | [CH2]S(C)(=O)=O + [NH]C(=O)OCc1ccccc1 | 4.368 |
| C-H | CS(=O)(=O)[CH]NC(=O)OCc1ccccc1 + hydrogen atom ([H]) | 4.101 |
| C-H | CS(=O)(=O)CNC(=O)O[CH]c1ccccc1 + hydrogen atom ([H]) | 3.813 |
| C-O | CS(=O)(=O)CNC([O])=O + benzyl radical ([CH2]c1ccccc1) | 3.465 |
| C-S | methyl radical ([CH3]) + O=C(NC[S](=O)=O)OCc1ccccc1 | 3.163 |
| C-S | C[S](=O)=O + [CH2]NC(=O)OCc1ccccc1 | 2.923 |

CS(=O)(=O)COC(=O)NCC#N:

| bond | radicals formed | enthalpy of homolysis (eV) |
| --- | --- | --- |
| C-C | [CH2]NC(=O)OCS(C)(=O)=O + [C]#N | 4.769 |
| N-H | CS(=O)(=O)COC(=O)[N]CC#N + hydrogen atom ([H]) | 4.760 |
| C-H | [CH2]S(=O)(=O)COC(=O)NCC#N + hydrogen atom ([H]) | 4.533 |
| C-N | CS(=O)(=O)CO[C]=O + N#CC[NH] | 4.474 |
| C-O | CS(=O)(=O)C[O] + N#CCN[C]=O | 4.362 |
| C-H | CS(=O)(=O)[CH]OC(=O)NCC#N + hydrogen atom ([H]) | 4.352 |
| C-O | [CH2]S(C)(=O)=O + N#CCNC([O])=O | 3.896 |
| C-N | CS(=O)(=O)COC([NH])=O + [CH2]C#N | 3.748 |
| C-H | CS(=O)(=O)COC(=O)N[CH]C#N + hydrogen atom ([H]) | 3.737 |
| C-S | methyl radical ([CH3]) + N#CCNC(=O)OC[S](=O)=O | 3.141 |
| C-S | C[S](=O)=O + [CH2]OC(=O)NCC#N | 2.932 |